Interaction energies, calculated (isolated molecules, molecules kept rigid in the shapes that they have in contact, zero with the same shapes far apart, machine-learned potential, ±0.1 kcal/mol)

CC(C)C=S and aniline (Nc1ccccc1), S···C:

{"distance_angstrom": 3.33, "energy_kcal_per_mol": -3.7}
{"distance_angstrom": 3.53, "energy_kcal_per_mol": -5.6}
{"distance_angstrom": 3.73, "energy_kcal_per_mol": -6.1}
{"distance_angstrom": 3.93, "energy_kcal_per_mol": -5.8}
{"distance_angstrom": 4.13, "energy_kcal_per_mol": -5.2}
{"distance_angstrom": 4.43, "energy_kcal_per_mol": -4.2}
{"distance_angstrom": 4.73, "energy_kcal_per_mol": -3.2}
{"distance_angstrom": 5.23, "energy_kcal_per_mol": -2.1}
{"distance_angstrom": 5.73, "energy_kcal_per_mol": -1.3}
{"distance_angstrom": 6.73, "energy_kcal_per_mol": -0.6}
{"distance_angstrom": 7.73, "energy_kcal_per_mol": -0.3}
{"distance_angstrom": 9.73, "energy_kcal_per_mol": -0.1}

N#CCC(=N)O and N-methylacetamide (CNC(C)=O), H···O:

{"distance_angstrom": 1.27, "energy_kcal_per_mol": -3.7}
{"distance_angstrom": 1.47, "energy_kcal_per_mol": -12.1}
{"distance_angstrom": 1.67, "energy_kcal_per_mol": -13.8}
{"distance_angstrom": 1.87, "energy_kcal_per_mol": -12.9}
{"distance_angstrom": 2.07, "energy_kcal_per_mol": -11.2}
{"distance_angstrom": 2.37, "energy_kcal_per_mol": -8.5}
{"distance_angstrom": 2.67, "energy_kcal_per_mol": -6.3}
{"distance_angstrom": 3.17, "energy_kcal_per_mol": -3.9}
{"distance_angstrom": 3.67, "energy_kcal_per_mol": -2.4}
{"distance_angstrom": 4.67, "energy_kcal_per_mol": -1.1}
{"distance_angstrom": 5.67, "energy_kcal_per_mol": -0.6}
{"distance_angstrom": 7.67, "energy_kcal_per_mol": -0.2}

Clc1cccs1 and thiophene (c1ccsc1), Cl···S:

{"distance_angstrom": 3.63, "energy_kcal_per_mol": -2.1}
{"distance_angstrom": 3.83, "energy_kcal_per_mol": -3.5}
{"distance_angstrom": 4.03, "energy_kcal_per_mol": -3.9}
{"distance_angstrom": 4.23, "energy_kcal_per_mol": -3.7}
{"distance_angstrom": 4.43, "energy_kcal_per_mol": -3.3}
{"distance_angstrom": 4.73, "energy_kcal_per_mol": -2.6}
{"distance_angstrom": 5.03, "energy_kcal_per_mol": -1.9}
{"distance_angstrom": 5.53, "energy_kcal_per_mol": -1.2}
{"distance_angstrom": 6.03, "energy_kcal_per_mol": -0.7}
{"distance_angstrom": 7.03, "energy_kcal_per_mol": -0.3}
{"distance_angstrom": 8.03, "energy_kcal_per_mol": -0.1}
{"distance_angstrom": 10.03, "energy_kcal_per_mol": 0.0}

CC[P@@H]C and ethanol (CCO), P···H:

{"distance_angstrom": 2.16, "energy_kcal_per_mol": -3.0}
{"distance_angstrom": 2.36, "energy_kcal_per_mol": -5.0}
{"distance_angstrom": 2.56, "energy_kcal_per_mol": -5.5}
{"distance_angstrom": 2.76, "energy_kcal_per_mol": -5.2}
{"distance_angstrom": 2.96, "energy_kcal_per_mol": -4.6}
{"distance_angstrom": 3.26, "energy_kcal_per_mol": -3.7}
{"distance_angstrom": 3.56, "energy_kcal_per_mol": -2.8}
{"distance_angstrom": 4.06, "energy_kcal_per_mol": -1.7}
{"distance_angstrom": 4.56, "energy_kcal_per_mol": -1.1}
{"distance_angstrom": 5.56, "energy_kcal_per_mol": -0.5}
{"distance_angstrom": 6.56, "energy_kcal_per_mol": -0.2}
{"distance_angstrom": 8.56, "energy_kcal_per_mol": -0.1}